# Bond lengths and angles of C[C@H]1CC[C@H]2COC[C@@H](S(C)(=O)=O)[C@H]2CC1 (calculated, isolated molecules, atoms numbered as in the SMILES, hydrogens last)

bond: length (Å)
C1-C2: 1.525
C2-C3: 1.532
C3-C4: 1.531
C4-C5: 1.533
C5-C6: 1.527
C6-O7: 1.420
O7-C8: 1.411
C8-C9: 1.525
C9-S10: 1.787
S10-C11: 1.769
S10=O12: 1.436
S10=O13: 1.437
C9-C14: 1.539
C14-C15: 1.535
C15-C16: 1.533
C16-C2: 1.533
C14-C5: 1.539

angle: value (degrees)
C1-C2-C3: 109.1
C1-C2-C16: 111.0
C3-C2-C16: 114.1
C2-C3-C4: 116.1
C3-C4-C5: 116.1
C4-C5-C6: 111.5
C4-C5-C14: 115.1
C6-C5-C14: 110.8
C5-C6-O7: 111.9
C6-O7-C8: 110.7
O7-C8-C9: 109.1
C8-C9-S10: 111.9
C8-C9-C14: 111.9
S10-C9-C14: 112.4